# Conformers, computed (gas phase, atoms numbered as in the SMILES, hydrogens last, from a machine-learned potential, ±0.1 kcal/mol)

## CC(=O)c1nc(C(=O)N[C@H]2CCC[C@@H](Cl)[C@]2(CO)C(C)C)cs1

conformer	shape	relative energy (kcal/mol)
1	C1-C2-C4-N5 2°; N5-C6-C7-O8 -180°; C6-C7-N9-C10 175°; C7-N9-C10-C11 -48°; C14-C16-C17-O18 63°; N9 on C10 equatorial; Cl15 on C14 equatorial; C17 on C16 axial; C19 on C16 equatorial; hydrogen bond N9-H···N5 2.21 Å; hydrogen bond O18-H···O8 1.84 Å	0.00
2	C1-C2-C4-N5 -2°; N5-C6-C7-O8 179°; C6-C7-N9-C10 -178°; C7-N9-C10-C11 138°; C14-C16-C17-O18 -176°; hydrogen bond O18-H···O8 1.90 Å	2.38
3	C1-C2-C4-N5 0°; N5-C6-C7-O8 176°; C6-C7-N9-C10 177°; C7-N9-C10-C11 109°; C14-C16-C17-O18 154°; N9 on C10 equatorial; Cl15 on C14 equatorial; C17 on C16 axial; C19 on C16 equatorial; hydrogen bond N9-H···O18 2.05 Å	3.22
4	C1-C2-C4-N5 0°; N5-C6-C7-O8 177°; C6-C7-N9-C10 179°; C7-N9-C10-C11 132°; C14-C16-C17-O18 -60°	3.48
5	C1-C2-C4-N5 1°; N5-C6-C7-O8 179°; C6-C7-N9-C10 -178°; C7-N9-C10-C11 127°; C14-C16-C17-O18 -50°	4.39

## CC(=O)c1nc(C(=O)N[C@H]2CCC[C@@H](Cl)[C@@]2(CO)C(C)C)cs1

conformer	shape	relative energy (kcal/mol)
1	C1-C2-C4-N5 -2°; N5-C6-C7-O8 180°; C6-C7-N9-C10 -171°; C7-N9-C10-C11 137°; C14-C16-C17-O18 179°; N9 on C10 equatorial; Cl15 on C14 equatorial; C17 on C16 equatorial; C19 on C16 axial; hydrogen bond O18-H···O8 2.01 Å	0.00
2	C1-C2-C4-N5 -1°; N5-C6-C7-O8 20°; C6-C7-N9-C10 -177°; C7-N9-C10-C11 88°; C14-C16-C17-O18 41°; N9 on C10 axial; Cl15 on C14 axial; C17 on C16 axial; C19 on C16 equatorial	2.19
3	C1-C2-C4-N5 4°; N5-C6-C7-O8 -145°; C6-C7-N9-C10 32°; C7-N9-C10-C11 80°; C14-C16-C17-O18 -55°; N9 on C10 equatorial; Cl15 on C14 equatorial; C17 on C16 equatorial; C19 on C16 axial; hydrogen bond O18-H···N5 1.97 Å	3.74
4	C1-C2-C4-N5 -2°; N5-C6-C7-O8 176°; C6-C7-N9-C10 178°; C7-N9-C10-C11 129°; C14-C16-C17-O18 65°	4.96
5	C1-C2-C4-N5 -2°; N5-C6-C7-O8 23°; C6-C7-N9-C10 174°; C7-N9-C10-C11 75°; C14-C16-C17-O18 178°; N9 on C10 equatorial; Cl15 on C14 equatorial; C17 on C16 equatorial; C19 on C16 axial; hydrogen bond N9-H···O18 1.99 Å	6.06

## OCc1nnc(B(O)O)c2nnc(Cl)nc12

conformer	shape	relative energy (kcal/mol)
1	H17-O1-C2-C3 -71°; O1-C2-C3-N4 -125°; N5-C6-B7-O8 0°; C6-B7-O8-H20 0°; C6-B7-O9-H21 0°; hydrogen bond O1-H···N15 2.29 Å; hydrogen bond O8-H···N5 2.24 Å; hydrogen bond O9-H···N11 2.09 Å	0.00
2	H17-O1-C2-C3 0°; O1-C2-C3-N4 0°; N5-C6-B7-O8 180°; C6-B7-O8-H20 -180°; C6-B7-O9-H21 0°; hydrogen bond O1-H···N4 2.02 Å; hydrogen bond O9-H···N5 2.16 Å	1.53
3	H17-O1-C2-C3 163°; O1-C2-C3-N4 108°; N5-C6-B7-O8 179°; C6-B7-O8-H20 0°; C6-B7-O9-H21 180°; hydrogen bond O8-H···N11 1.98 Å	5.17
4	H17-O1-C2-C3 2°; O1-C2-C3-N4 -2°; N5-C6-B7-O8 83°; C6-B7-O8-H20 -179°; C6-B7-O9-H21 180°; hydrogen bond O1-H···N4 2.01 Å	7.47

## SCSCc1ccncc1

conformer	shape	relative energy (kcal/mol)
1	H11-S1-C2-S3 -57°; S1-C2-S3-C4 -61°; C2-S3-C4-C5 -60°; S3-C4-C5-C6 109°	0.00
2	H11-S1-C2-S3 -163°; S1-C2-S3-C4 68°; C2-S3-C4-C5 58°; S3-C4-C5-C6 -110°	1.22
3	H11-S1-C2-S3 -61°; S1-C2-S3-C4 -65°; C2-S3-C4-C5 178°; S3-C4-C5-C6 -93°	2.07
4	H11-S1-C2-S3 -64°; S1-C2-S3-C4 176°; C2-S3-C4-C5 62°; S3-C4-C5-C6 65°	2.40
5	H11-S1-C2-S3 65°; S1-C2-S3-C4 -97°; C2-S3-C4-C5 60°; S3-C4-C5-C6 68°	2.56

## O=C(Nc1cc2cccnc2nn1)[C@H]1CC[C@H]2CCCO[C@@H]2O1

conformer	shape	relative energy (kcal/mol)
1	O1-C2-N3-C4 -1°; C2-N3-C4-C5 3°; O1-C2-C14-C15 60°	0.00
2	O1-C2-N3-C4 -1°; C2-N3-C4-C5 -1°; O1-C2-C14-C15 55°	0.00
3	O1-C2-N3-C4 -1°; C2-N3-C4-C5 1°; O1-C2-C14-C15 53°	2.00
4	O1-C2-N3-C4 0°; C2-N3-C4-C5 -1°; O1-C2-C14-C15 52°	4.98

## C=C/C=C/[C@H](C=O)CO

conformer	shape	relative energy (kcal/mol)
1	C1-C2-C3-C4 -180°; C3-C4-C5-C6 32°; C4-C5-C6-O7 -122°; C4-C5-C8-O9 63°; C5-C8-O9-H19 68°; hydrogen bond O9-H···O7 2.17 Å	0.00
2	C1-C2-C3-C4 180°; C3-C4-C5-C6 -122°; C4-C5-C6-O7 -118°; C4-C5-C8-O9 -66°; C5-C8-O9-H19 57°	0.57
3	C1-C2-C3-C4 180°; C3-C4-C5-C6 -144°; C4-C5-C6-O7 5°; C4-C5-C8-O9 63°; C5-C8-O9-H19 -66°	1.67
4	C1-C2-C3-C4 32°; C3-C4-C5-C6 -104°; C4-C5-C6-O7 -116°; C4-C5-C8-O9 57°; C5-C8-O9-H19 68°; hydrogen bond O9-H···O7 2.17 Å	1.75
5	C1-C2-C3-C4 180°; C3-C4-C5-C6 -112°; C4-C5-C6-O7 150°; C4-C5-C8-O9 63°; C5-C8-O9-H19 177°	1.82